Geometry, computed (isolated molecules, Å, at the energy minimum)

27
C9H17Cl
C 1.1083 2.3448 0.9000
C -1.3982 -1.4985 -1.8117
H 1.2854 -0.0930 -0.3828
H -1.4926 0.3432 -2.9144
H 1.5770 1.0318 3.1656
C -0.5439 -2.1656 -0.7499
H -0.1368 1.6813 -1.3382
H -1.2488 -1.0956 0.9756
H 1.3299 2.9320 1.7909
C -0.5881 0.7532 -0.9912
H 0.3542 -1.7881 1.1494
H 0.4146 -2.4071 -1.2204
C 0.2977 0.0883 0.0658
H 0.4403 2.9340 0.2760
H 0.1182 -0.3340 -2.7074
H 0.9374 -0.5552 2.7678
C -0.8324 -0.1448 -2.1980
H -1.5471 1.0143 -0.5345
C 0.5067 0.9960 1.2872
H 2.0442 2.2024 0.3548
Cl -3.0893 -1.3065 -1.2055
H -0.4801 1.1760 1.7294
H -1.0006 -3.1061 -0.4428
H -1.4996 -2.1385 -2.6844
C -0.3019 -1.2650 0.4556
C 1.3896 0.3392 2.3453
H 2.3560 0.0614 1.9180

Structure: CC(C)[C@@H]1CC[C@H](Cl)CC1

27
C9H17Cl
C 2.4963 -1.1766 -0.0778
H -0.9145 0.5866 2.4782
H 0.4992 -1.2698 1.6659
H -1.4788 2.1856 0.5968
H -2.9837 -0.4526 0.5108
C -1.3548 -0.2262 1.8952
H -0.4567 1.4449 -1.5267
H 0.7953 0.9049 0.5320
H -1.7670 -0.9464 2.6015
H -1.2962 -0.0925 -1.4399
H 1.1863 0.7109 -2.6549
Cl -3.7066 1.1252 2.0681
H 2.1664 -1.9800 0.5771
C -0.8406 0.6983 -0.8331
H -2.7180 1.7495 -0.5719
H 0.8570 -1.4032 -1.4339
C -2.4599 0.3474 1.0339
H 2.7358 -0.1010 -2.4909
C -0.2855 -0.8774 1.0208
C -1.9104 1.3496 0.0409
H -0.7181 -1.7343 0.4918
C 1.3542 -0.5847 -0.8998
H 3.2657 -1.5827 -0.7342
H 2.3458 1.2613 -1.4439
H 2.9607 -0.4047 0.5401
C 1.9305 0.3782 -1.9345
C 0.2978 0.0897 -0.0116

Structure: CC(C)[C@@H]1CC[C@@H](Cl)CC1

38
C15H22O
H 0.3244 -3.8823 -4.8009
H -0.8765 1.8989 -0.0440
H 1.2286 2.6188 -1.1065
H 2.3087 -0.2115 1.1049
C -1.0824 0.6586 4.0349
O 0.3870 0.2590 -1.6059
H -2.7131 1.4427 1.0796
C -0.7538 -2.2073 -3.9835
C 0.1600 -0.2778 1.3009
C 1.2553 1.9629 -0.2361
H -1.6585 -2.4092 -4.5396
H -0.1557 0.9516 4.5295
C 0.4490 -0.8448 -2.3979
H -0.1141 3.1408 0.9385
H 1.5432 -1.4590 0.1327
H 2.4749 -1.4738 -1.9931
H -2.5917 -0.1269 1.8758
C -2.5580 0.9508 2.0388
C 1.5660 -1.6651 -2.5420
C -0.0165 1.1596 1.7911
C -1.2433 1.3660 2.6932
H 2.4096 0.4590 -1.2405
C 1.4616 0.5312 -0.7008
H -1.5651 -0.4714 -2.9964
C -0.0161 2.1090 0.5937
C -0.7122 -1.1231 -3.1227
H 0.1886 -0.9720 2.1419
H -3.3972 1.2102 2.6845
C 1.5082 -2.7547 -3.4104
H 0.8640 1.4062 2.4003
C 1.4377 -0.4314 0.4806
H -1.2969 2.4420 2.8923
H -1.0714 -0.4248 3.9107
C 0.3580 -3.0341 -4.1330
H -0.6926 -0.5599 0.6792
H 2.1235 2.2473 0.3644
H -1.9115 0.9019 4.6996
H 2.3784 -3.3878 -3.5137

Structure: CC(C)[C@@H]1CC[C@H](Oc2ccccc2)CC1

38
C15H22O
H 1.4597 1.1282 0.1863
O -1.0121 1.8151 1.0839
C 1.1295 -0.9434 -0.3492
C -0.3624 -4.5468 -0.4877
C -1.5531 -0.4504 0.6985
C -0.6557 0.6938 0.2786
H 0.1588 6.7375 -0.2490
C 0.8003 0.3056 0.4636
H -1.0478 6.2098 1.8578
C 2.0025 -3.8044 -0.6924
H 0.9594 0.1104 1.5275
C -0.7441 5.4150 1.1912
H -1.4695 -1.5376 -1.1593
H 2.6994 -3.0564 -1.0638
H -1.5622 3.8549 2.4323
C -1.2364 -1.7098 -0.1021
H 0.4262 -2.3889 1.0627
C 0.5458 -3.3700 -0.8357
H 2.1776 -1.1971 -0.1971
H 0.3359 2.5672 -1.1835
C 0.0234 3.3504 -0.5109
C -1.0349 4.1023 1.5223
H 1.0098 -0.7269 -1.4175
H -1.8889 -2.5136 0.2353
H -2.5962 -0.1617 0.5679
C -0.0681 5.7138 0.0092
H -0.8539 0.9282 -0.7737
H 2.2399 -3.9981 0.3562
H 2.1801 -4.7250 -1.2479
H 0.8374 4.8907 -1.7498
C 0.3101 4.6774 -0.8303
H -1.3966 -0.6343 1.7646
C 0.2313 -2.1287 0.0128
C -0.6551 3.0613 0.6713
H -0.2947 -4.7791 0.5776
H -1.4060 -4.3519 -0.7247
H 0.3704 -3.1018 -1.8844
H -0.0597 -5.4360 -1.0405

Structure: CC(C)[C@@H]1CC[C@@H](Oc2ccccc2)CC1

28
C9H18S
H -1.3283 1.5188 0.7747
H 2.4346 -0.0023 -1.7909
C 0.7658 1.1991 -1.0441
H 1.6134 -1.3810 -0.4017
H -1.7727 0.3446 -0.4420
H 0.9118 0.5263 0.9825
C 0.5532 -1.2001 -0.2296
C 0.0760 -2.1299 0.8801
C -1.1619 0.4908 0.4552
H 0.0420 -1.4473 -1.1661
C -1.3917 -1.9125 1.2348
H 1.0435 2.9401 0.2119
H -0.5211 2.9131 -0.6039
C 2.2371 0.9912 -1.3949
H 0.6656 -1.9304 1.7812
S -2.5385 -2.5682 -0.0232
H 0.2430 -3.1708 0.6047
H 2.8629 1.1344 -0.5111
H 0.9337 3.3042 -1.5087
H 0.1651 0.9462 -1.9261
C -1.6366 -0.4431 1.5628
H -2.1790 -1.7720 -1.0344
H -2.6925 -0.2782 1.7749
C 0.5337 2.6718 -0.7163
H 2.5540 1.7143 -2.1461
H -1.0787 -0.2124 2.4765
C 0.3107 0.2761 0.0964
H -1.6451 -2.5227 2.1034

Structure: CC(C)[C@@H]1CC[C@H](S)CC1

28
C9H18S
C -1.3670 -1.2851 0.2199
H 0.3735 -0.8259 -0.9385
H -1.2608 1.4652 0.2178
H 0.2074 0.1916 1.9240
H 2.5874 0.8331 1.6339
C -2.3173 -1.4471 -0.9639
C -0.6451 1.0213 -0.5731
C -0.1843 -0.3627 -0.1122
H 0.9143 2.5726 1.1288
H -2.7951 -0.5118 -1.2470
C 1.9409 0.7263 0.7630
H -0.2652 -3.1237 -0.0808
H 3.3636 2.5404 -1.0207
H -1.9220 -0.8193 1.0430
H -3.1056 -2.1598 -0.7224
H 2.5511 0.2920 -0.0357
C -0.9039 -2.6658 0.6781
H 1.1657 -1.1730 1.3783
H -1.7790 -1.8296 -1.8342
H -1.7603 -3.3225 0.8299
C 1.4551 2.0937 0.3066
H 0.1577 2.9357 -1.1908
H -0.3469 -2.6311 1.6117
C 0.7714 -0.2049 1.0717
H -1.2771 0.9411 -1.4567
H 1.0949 1.5517 -1.7280
C 0.5217 1.9544 -0.8865
S 2.8248 3.2431 -0.0162

Structure: CC(C)[C@@H]1CC[C@@H](S)CC1